**Vibrations (calculated, gas phase, harmonic)**

**CC(C)(C)c1cccc(B(O)O)c1NC(=O)c1nnon1, C12H15BN4O4**

Frequencies (harmonic, cm-1): 22, 41, 44, 54, 75, 88, 110, 137, 140, 158, 189, 203, 210, 244, 257, 293, 298, 324, 345, 352, 370, 390, 415, 432, 472, 492, 502, 537, 547, 549, 558, 580, 606, 646, 652, 673, 687, 692, 766, 776, 797, 811, 840, 876, 930, 939, 944, 951, 954, 964, 998, 1010, 1042, 1048, 1050, 1052, 1076, 1114, 1146, 1177, 1220, 1224, 1241, 1249, 1266, 1288, 1300, 1319, 1385, 1401, 1408, 1411, 1436, 1450, 1466, 1484, 1490, 1496, 1501, 1513, 1519, 1529, 1552, 1595, 1626, 1645, 1764, 3034, 3038, 3042, 3106, 3108, 3114, 3118, 3119, 3146, 3169, 3196, 3232, 3638, 3847, 3891
Zero-point energy: 7.577 eV
Entropy at 298.15 K (vibrations below 60 cm^-1 counted as 60): 603.6 J/(mol K)
Rotational constants (GHz): 0.401, 0.269, 0.176

**O=C(Cc1ccc([N+](=O)[O-])cc1)O/N=C/S, C9H8N2O4S**

Frequencies (harmonic, cm-1): 10, 17, 44, 50, 55, 79, 116, 134, 208, 264, 293, 319, 347, 350, 360, 380, 417, 481, 492, 529, 593, 639, 665, 693, 742, 774, 820, 836, 853, 872, 885, 894, 939, 968, 974, 987, 1000, 1020, 1037, 1115, 1133, 1137, 1199, 1224, 1265, 1313, 1317, 1340, 1351, 1387, 1450, 1482, 1535, 1586, 1626, 1650, 1656, 1838, 2697, 3083, 3144, 3147, 3191, 3193, 3236, 3236
Zero-point energy: 4.505 eV
Entropy at 298.15 K (vibrations below 60 cm^-1 counted as 60): 528.9 J/(mol K)
Rotational constants (GHz): 0.821, 0.184, 0.167

**COOC/C=C\CF, C5H9FO2**

Frequencies (harmonic, cm-1): 38, 64, 82, 117, 202, 222, 293, 344, 435, 454, 540, 582, 773, 808, 945, 1000, 1003, 1017, 1045, 1059, 1070, 1153, 1183, 1218, 1255, 1281, 1303, 1362, 1392, 1453, 1455, 1476, 1492, 1516, 1520, 1715, 3031, 3061, 3064, 3112, 3115, 3136, 3143, 3159, 3178
Zero-point energy: 3.773 eV
Entropy at 298.15 K (vibrations below 60 cm^-1 counted as 60): 400.5 J/(mol K)
Rotational constants (GHz): 3.212, 1.142, 0.982

**O=C(O)[C@H](CF)CB(O)O, C4H8BFO4**

Frequencies (harmonic, cm-1): 33, 76, 92, 126, 181, 208, 219, 291, 366, 398, 454, 495, 550, 608, 617, 648, 766, 771, 776, 826, 920, 958, 1039, 1069, 1100, 1120, 1138, 1182, 1218, 1248, 1288, 1326, 1351, 1394, 1405, 1435, 1442, 1468, 1520, 1792, 3024, 3064, 3071, 3094, 3131, 3699, 3755, 3854
Zero-point energy: 3.757 eV
Entropy at 298.15 K (vibrations below 60 cm^-1 counted as 60): 422.8 J/(mol K)
Rotational constants (GHz): 1.518, 0.969, 0.649

**O=C(O)Cc1cnncc1NC[C@H]1CC[C@@H]2[C@H]1CCC[C@@H]2C(F)F, C17H23F2N3O2**

Frequencies (harmonic, cm-1): 20, 24, 28, 50, 68, 70, 79, 96, 121, 125, 139, 158, 168, 210, 216, 246, 287, 291, 317, 331, 336, 411, 428, 437, 453, 460, 471, 487, 514, 537, 562, 567, 580, 614, 622, 649, 666, 672, 692, 757, 776, 805, 814, 827, 854, 878, 882, 896, 904, 916, 920, 925, 953, 959, 978, 985, 1016, 1033, 1049, 1061, 1073, 1086, 1094, 1100, 1115, 1124, 1139, 1150, 1159, 1175, 1193, 1196, 1209, 1218, 1227, 1247, 1256, 1275, 1280, 1291, 1303, 1305, 1311, 1320, 1322, 1328, 1341, 1343, 1354, 1361, 1374, 1381, 1389, 1394, 1396, 1406, 1409, 1414, 1422, 1448, 1481, 1491, 1494, 1497, 1505, 1508, 1510, 1521, 1534, 1615, 1636, 1791, 3015, 3018, 3023, 3025, 3031, 3032, 3041, 3048, 3050, 3056, 3062, 3073, 3083, 3088, 3093, 3097, 3098, 3113, 3138, 3170, 3198, 3543, 3762
Zero-point energy: 10.772 eV
Entropy at 298.15 K (vibrations below 60 cm^-1 counted as 60): 644.5 J/(mol K)
Rotational constants (GHz): 0.431, 0.103, 0.100